# Heats of reaction (calculated, gas phase, 298.15 K, ±0.6 kcal/mol)

| reaction | type | reaction enthalpy (kcal/mol) |
| --- | --- | --- |
| C#CCCC(OC)OC + methane, C ⇌ propyne, C#CC + CCC(OC)OC | exchange of groups with methane | 2.2 |
| C#CCCC(OC)OC + chlorine, ClCl ⇌ C#CCCC(Cl)(OC)OC + hydrogen chloride, Cl | chlorination of a saturated carbon | -34.6 |